**Bond dissociation enthalpies, calculated (gas phase, 298.15 K, ±0.6 kcal/mol)**

**CC(C)N1CCC(c2ccccc2)C1**

| bond | radicals formed | bond dissociation enthalpy (kcal/mol) |
| --- | --- | --- |
| C-H | CC(C)N1CCC(c2cc[c]cc2)C1 + hydrogen atom ([H]) | 112.8 |
| C-H | CC(C)N1CCC(c2[c]cccc2)C1 + hydrogen atom ([H]) | 112.5 |
| C-H | CC(C)N1CCC(c2c[c]ccc2)C1 + hydrogen atom ([H]) | 112.3 |
| C-H | [CH2]C(C)N1CCC(c2ccccc2)C1 + hydrogen atom ([H]) | 101.9 |
| C-C | CC(C)N1C[CH]CC1 + phenyl radical ([c]1ccccc1) | 100.6 |
| C-H | CC(C)N1C[CH]C(c2ccccc2)C1 + hydrogen atom ([H]) | 97.6 |
| C-H | C[C](C)N1CCC(c2ccccc2)C1 + hydrogen atom ([H]) | 91.9 |
| C-H | CC(C)N1[CH]CC(c2ccccc2)C1 + hydrogen atom ([H]) | 91.2 |
| C-H | CC(C)N1[CH]C(c2ccccc2)CC1 + hydrogen atom ([H]) | 90.7 |
| C-H | CC(C)N1CC[C](c2ccccc2)C1 + hydrogen atom ([H]) | 84.4 |
| C-C | methyl radical ([CH3]) + C[CH]N1CCC(c2ccccc2)C1 | 82.5 |
| C-N | isopropyl radical (C[CH]C) + c1ccc(C2CC[N]C2)cc1 | 77.7 |

**CCOc1cccc(-c2ccccc2)c1**

| bond | radicals formed | bond dissociation enthalpy (kcal/mol) |
| --- | --- | --- |
| C-C | CCOc1c[c]ccc1 + phenyl radical ([c]1ccccc1) | 117.7 |
| C-H | CCOc1cc[c]c(-c2ccccc2)c1 + hydrogen atom ([H]) | 113.5 |
| C-H | CCOc1cccc(-c2cc[c]cc2)c1 + hydrogen atom ([H]) | 112.9 |
| C-H | CCOc1[c]ccc(-c2ccccc2)c1 + hydrogen atom ([H]) | 112.9 |
| C-H | CCOc1cccc(-c2[c]cccc2)c1 + hydrogen atom ([H]) | 112.6 |
| C-H | CCOc1cccc(-c2c[c]ccc2)c1 + hydrogen atom ([H]) | 112.5 |
| C-H | CCOc1c[c]cc(-c2ccccc2)c1 + hydrogen atom ([H]) | 112.4 |
| C-H | CCOc1[c]c(-c2ccccc2)ccc1 + hydrogen atom ([H]) | 112.4 |
| C-H | [CH2]COc1cccc(-c2ccccc2)c1 + hydrogen atom ([H]) | 102.8 |
| C-O | CC[O] + [c]1cccc(-c2ccccc2)c1 | 102.1 |
| C-H | C[CH]Oc1cccc(-c2ccccc2)c1 + hydrogen atom ([H]) | 96.1 |
| C-C | methyl radical ([CH3]) + [CH2]Oc1cccc(-c2ccccc2)c1 | 88.8 |
| C-O | ethyl radical ([CH2]C) + [O]c1cccc(-c2ccccc2)c1 | 67.5 |

**C1CC2CNCC12**

| bond | radicals formed | bond dissociation enthalpy (kcal/mol) |
| --- | --- | --- |
| C-H | C1CC2CNC[C]12 + hydrogen atom ([H]) | 103.2 |
| C-H | [CH]1CC2CNCC12 + hydrogen atom ([H]) | 99.0 |
| N-H | C1CC2C[N]CC12 + hydrogen atom ([H]) | 94.3 |
| C-H | [CH]1NCC2CCC12 + hydrogen atom ([H]) | 90.8 |